**Calculated bond dissociation enthalpy by substituent (gas phase, 298.15 K, ±0.5 kcal/mol)**

| substituent | molecule | product | bond dissociation enthalpy (kcal/mol) |
| --- | --- | --- | --- |
| ethynyl | C#CCN(C=O)CO | C#CCN([C]=O)CO + [H] | 94.9 |
| 2-furyl | O=CN(CO)Cc1ccco1 | O=[C]N(CO)Cc1ccco1 + [H] | 95.0 |
| trifluoromethyl | O=CN(CO)CC(F)(F)F | O=[C]N(CO)CC(F)(F)F + [H] | 95.0 |
| H | CN(C=O)CO | CN([C]=O)CO + [H] | 95.1 |
| difluoromethyl | O=CN(CO)CC(F)F | O=[C]N(CO)CC(F)F + [H] | 95.3 |
| methoxymethyl | COCCN(C=O)CO | COCCN([C]=O)CO + [H] | 95.3 |
| trifluoromethoxy | O=CN(CO)COC(F)(F)F | O=[C]N(CO)COC(F)(F)F + [H] | 95.5 |
| methylsulfonyl | CS(=O)(=O)CN(C=O)CO | CS(=O)(=O)CN([C]=O)CO + [H] | 96.4 |